# Electron affinities of radicals, calculated (isolated molecules, 298.15 K, from a machine-learned potential, ±0.6 kcal/mol)

| radical | anion | electron affinity (kcal/mol) |
| --- | --- | --- |
| [C]#Cc1ccc2cccc(N(C)C)c2c1 | [C-]#Cc1ccc2cccc(N(C)C)c2c1 | 73.3 |